Computed positions (Å), relaxed molecules. Atoms in the order of the SMILES, hydrogens last

atom x y z
O1 -1.650 -0.328 0.869
C2 -0.930 -0.175 -0.276
C3 -1.482 0.520 -1.281
S4 -0.648 0.870 -2.789
C5 0.406 -0.850 -0.302
C6 1.338 -0.418 0.801
C7 1.198 0.853 1.504
O8 0.774 -0.377 2.125
H9 -1.028 -0.539 1.582
H10 -2.461 0.951 -1.131
H11 -1.418 0.140 -3.607
H12 0.884 -0.673 -1.264
H13 0.247 -1.928 -0.203
H14 2.320 -0.875 0.776
H15 2.062 1.307 1.968
H16 0.389 1.519 1.230

Bonds of each atom but hydrogen, with their lengths:
O1: C2 1.361, H9 0.969
C2: O1 1.361, C3 1.341, C5 1.497
C3: C2 1.341, S4 1.758, H10 1.080
S4: C3 1.758, H11 1.340
C5: C2 1.497, C6 1.507, H12 1.089, H13 1.094
C6: C5 1.507, C7 1.459, O8 1.440, H14 1.083
C7: C6 1.459, O8 1.442, H15 1.081, H16 1.083
O8: C6 1.440, C7 1.442

Double bond: C2=C3

C2=C3 E: O1 and S4 on opposite sides

SMILES: O/C(=C/S)C[C@H]1CO1


atom x y z
C1 1.165 0.572 -3.620
S2 -0.365 0.388 -2.701
O3 -1.031 1.719 -2.721
C4 0.400 0.193 -1.078
C5 -0.665 0.173 0.015
N6 -1.056 1.560 0.264
C7 -0.171 -0.503 1.315
C8 0.030 -1.999 1.079
C9 -1.245 -0.333 2.391
C10 1.130 0.128 1.803
H11 1.709 1.428 -3.223
H12 0.891 0.749 -4.657
H13 1.750 -0.343 -3.538
H14 0.962 -0.741 -1.127
H15 1.081 1.032 -0.925
H16 -1.507 -0.439 -0.348
H17 -1.912 1.592 0.800
H18 -1.249 2.013 -0.625
H19 0.815 -2.203 0.350
H20 0.322 -2.484 2.011
H21 -0.890 -2.469 0.730
H22 -1.345 0.710 2.690
H23 -0.977 -0.906 3.278
H24 -2.214 -0.692 2.040
H25 1.019 1.208 1.888
H26 1.395 -0.272 2.783
H27 1.959 -0.083 1.127

Bonds of each atom but hydrogen, with their lengths:
C1: S2 1.794, H11 1.089, H12 1.087, H13 1.089
S2: C1 1.794, O3 1.488, C4 1.805
O3: S2 1.488
C4: S2 1.805, C5 1.526, H14 1.091, H15 1.091
C5: C4 1.526, N6 1.462, C7 1.546, H16 1.102
N6: C5 1.462, H17 1.010, H18 1.016
C7: C5 1.546, C8 1.528, C9 1.530, C10 1.526
C8: C7 1.528, H19 1.091, H20 1.090, H21 1.090
C9: C7 1.530, H22 1.090, H23 1.089, H24 1.091
C10: C7 1.526, H25 1.089, H26 1.091, H27 1.090

Double bond: S2=O3

C5 [C@H]: H16, N6, C7 anticlockwise seen from C4

SMILES: C[S@](=O)C[C@H](N)C(C)(C)C